# Calculated tautomeric equilibria (gas phase, 298.15 K, from a machine-learned potential, ±3 kJ/mol)

tautomer A,tautomer B,ΔH (A to B) (kJ/mol),ΔG (A to B) (kJ/mol),B at equilibrium (%)
N=C(O)c1cccc(C=CCCN)c1,NCCC=Cc1cccc(C(N)=O)c1,-52.2,-49.2,>99